## Proton affinities (computed, gas phase, 298.15 K, from a machine-learned potential, ±0.5 kcal/mol)

### CSC1CN(C(C)C)CCO1

ion formed,atom,proton affinity (kcal/mol)
CSC1C[NH+](C(C)C)CCO1,N,233.7
C[SH+]C1CN(C(C)C)CCO1,S,211.5
CSC1CN(C(C)C)CC[OH+]1,O,201.8

### CSC1CN(C(F)(F)F)CCO1

ion formed,atom,proton affinity (kcal/mol)
CSC1C[NH+](C(F)(F)F)CCO1,N,201.3
C[SH+]C1CN(C(F)(F)F)CCO1,S,201.2
CSC1CN(C(F)(F)F)CC[OH+]1,O,191.4

### CSC1CN(C(N)=O)CCO1

ion formed,atom,proton affinity (kcal/mol)
CSC1CN(C(N)=[OH+])CCO1,O,218.5

### CSC1CN(C2CC2)CCO1

ion formed,atom,proton affinity (kcal/mol)
CSC1C[NH+](C2CC2)CCO1,N,228.6
C[SH+]C1CN(C2CC2)CCO1,S,203.6
CSC1CN(C2CC2)CC[OH+]1,O,201.2

### CSC1CN(C=O)CCO1

ion formed,atom,proton affinity (kcal/mol)
CSC1CN(C=[OH+])CCO1,O,210.5
C[SH+]C1CN(C=O)CCO1,S,202.6
CSC1CN(C=O)CC[OH+]1,O,191.2

### CSC1CN(CN)CCO1

ion formed,atom,proton affinity (kcal/mol)
CSC1C[NH+](CN)CCO1,N,232.0
C[SH+]C1CN(CN)CCO1,S,204.8

### CSC1CN(Cc2ccccc2)CCO1

ion formed,atom,proton affinity (kcal/mol)
CSC1C[NH+](Cc2ccccc2)CCO1,N,232.9
C[SH+]C1CN(Cc2ccccc2)CCO1,S,211.7
CSC1CN(Cc2ccccc2)CC[OH+]1,O,201.9

### CSC1CN(F)CCO1

ion formed,atom,proton affinity (kcal/mol)
CSC1C[NH+](F)CCO1,N,208.4
C[SH+]C1CN(F)CCO1,S,200.1
CSC1CN(F)CC[OH+]1,O,192.5